# Calculated conformers of O/N=C/[C@@]12CCCS[C@H]1C[C@@H]1OCCC[C@@H]1CC2 (isolated molecules, atoms numbered as in the SMILES, hydrogens last, ±0.004 eV)

{"conformer": "1", "shape": "H19-O1-N2-C3 178°; N2-C3-C4-C5 31°; C3 on C4 axial; C18 on C4 equatorial; C10 on C9 equatorial; C10 on C11 equatorial; C17 on C16 axial", "relative_energy_ev": 0.000}
{"conformer": "2", "shape": "H19-O1-N2-C3 -179°; N2-C3-C4-C5 123°; C3 on C4 axial; C18 on C4 equatorial; C10 on C9 equatorial; C10 on C11 equatorial; C17 on C16 axial", "relative_energy_ev": 0.029}
{"conformer": "3", "shape": "H19-O1-N2-C3 179°; N2-C3-C4-C5 51°", "relative_energy_ev": 0.160}